# Calculated electron affinities of radicals (gas phase, 298.15 K, from a machine-learned potential, ±2 kJ/mol)

radical: anion; electron affinity (kJ/mol)
CN(C)CC=C[CH]C=O: CN(C)CC=C[CH-]C=O; 182.6